# Calculated conformers (isolated molecules, atoms numbered as in the SMILES, hydrogens last, machine-learned potential, ±0.004 eV)

## NC(=O)/C=C/C=C\c1cccs1

conformer: shape | relative energy (eV)
1: H13-N1-C2-O3 8°; N1-C2-C4-C5 178°; C4-C5-C6-C7 -172°; C6-C7-C8-C9 30° | 0.000
2: H13-N1-C2-O3 -159°; N1-C2-C4-C5 19°; C4-C5-C6-C7 -180°; C6-C7-C8-C9 -176° | 0.030
3: H13-N1-C2-O3 -159°; N1-C2-C4-C5 17°; C4-C5-C6-C7 -173°; C6-C7-C8-C9 35° | 0.054
4: H13-N1-C2-O3 179°; N1-C2-C4-C5 179°; C4-C5-C6-C7 -41°; C6-C7-C8-C9 -34° | 0.190

## NC(=O)/C=C/C=C/c1ccncc1

1: H14-N1-C2-O3 4°; N1-C2-C4-C5 -180°; C4-C5-C6-C7 -180°; C6-C7-C8-C9 178° | 0.000
2: H14-N1-C2-O3 10°; N1-C2-C4-C5 -19°; C4-C5-C6-C7 180°; C6-C7-C8-C9 -177° | 0.069
3: H14-N1-C2-O3 6°; N1-C2-C4-C5 -180°; C4-C5-C6-C7 -30°; C6-C7-C8-C9 169° | 0.143
4: H14-N1-C2-O3 10°; N1-C2-C4-C5 -21°; C4-C5-C6-C7 -28°; C6-C7-C8-C9 172° | 0.207

## N/C=C/C=C\B(O)O

1: H9-N1-C2-C3 -153°; C2-C3-C4-C5 -179°; C4-C5-B6-O7 1°; C5-B6-O7-H15 180°; C5-B6-O8-H16 1° | 0.000
2: H9-N1-C2-C3 -18°; C2-C3-C4-C5 176°; C4-C5-B6-O7 -30°; C5-B6-O7-H15 -5°; C5-B6-O8-H16 177° | 0.061
3: H9-N1-C2-C3 -18°; C2-C3-C4-C5 176°; C4-C5-B6-O7 145°; C5-B6-O7-H15 -4°; C5-B6-O8-H16 -6° | 0.124
4: H9-N1-C2-C3 -151°; C2-C3-C4-C5 32°; C4-C5-B6-O7 -4°; C5-B6-O7-H15 174°; C5-B6-O8-H16 -180° | 0.391

## N/C=C\C=C/B(O)O

1: H9-N1-C2-C3 22°; C2-C3-C4-C5 -180°; C4-C5-B6-O7 -178°; C5-B6-O7-H15 0°; C5-B6-O8-H16 -180° | 0.000
2: H9-N1-C2-C3 24°; C2-C3-C4-C5 -167°; C4-C5-B6-O7 -157°; C5-B6-O7-H15 -178°; C5-B6-O8-H16 3° | 0.014
3: H9-N1-C2-C3 22°; C2-C3-C4-C5 -179°; C4-C5-B6-O7 180°; C5-B6-O7-H15 180°; C5-B6-O8-H16 180° | 0.126

## N/C=C/C=C/C(F)(F)F

1: H10-N1-C2-C3 -156°; C2-C3-C4-C5 -180°; C4-C5-C6-F7 -120° | 0.000
2: H10-N1-C2-C3 14°; C2-C3-C4-C5 -27°; C4-C5-C6-F7 1° | 0.137

## N/C=C\C=C/CCl

1: H8-N1-C2-C3 18°; C2-C3-C4-C5 48°; C4-C5-C6-Cl7 -121° | 0.000
2: H8-N1-C2-C3 -158°; C2-C3-C4-C5 176°; C4-C5-C6-Cl7 -119° | 0.013
3: H8-N1-C2-C3 -21°; C2-C3-C4-C5 -52°; C4-C5-C6-Cl7 -129° | 0.044
4: H8-N1-C2-C3 -154°; C2-C3-C4-C5 56°; C4-C5-C6-Cl7 128° | 0.104